# Computed electron affinities of radicals (isolated molecules, 298.15 K, ±0.02 eV)

radical: anion | electron affinity (eV)
Cc1ccc(C=CC(=O)OCC[NH])cc1: Cc1ccc(C=CC(=O)OCC[NH-])cc1 | 1.037
[NH]CCOC(=O)C=CCF: [NH-]CCOC(=O)C=CCF | 1.088
N#C[CH]OC(=O)C=CC1CO1: N#C[CH-]OC(=O)C=CC1CO1 | 1.906
N#C[CH]OC(=O)C=CCF: N#C[CH-]OC(=O)C=CCF | 1.942
N#C[CH]C=CC(=O)OCOC(F)(F)F: N#C[CH-]C=CC(=O)OCOC(F)(F)F | 3.022
[O]B(O)C=CC(=O)OCCO: O=C(C=CB([O-])O)OCCO | 3.353
[NH]C(=O)C=CC(=O)OCc1ccc([N+](=O)[O-])cc1: [NH-]C(=O)C=CC(=O)OCc1ccc([N+](=O)[O-])cc1 | 3.484
Cc1ccc(COC(=O)C=CC([O])=O)cc1: Cc1ccc(COC(=O)C=CC(=O)[O-])cc1 | 3.773
N#CCCOC(=O)C=CC([O])=O: N#CCCOC(=O)C=CC(=O)[O-] | 4.045